Vibrations (calculated, gas phase, harmonic)

C#C[C@H]1C[C@H](NC(=O)Nc2nnon2)[C@@H](C(C)(C)Br)[C@H]1CO, C13H18BrN5O3:

Vibrational wavenumbers, cm⁻¹: 16, 18, 49, 58, 71, 82, 96, 112, 120, 136, 162, 170, 194, 227, 240, 257, 271, 272, 286, 305, 313, 332, 341, 361, 384, 423, 431, 448, 464, 495, 500, 504, 540, 557, 598, 624, 633, 646, 659, 681, 755, 772, 777, 795, 815, 824, 861, 907, 931, 944, 958, 967, 969, 1012, 1023, 1034, 1050, 1052, 1081, 1094, 1115, 1122, 1136, 1150, 1160, 1191, 1218, 1238, 1252, 1262, 1265, 1283, 1300, 1316, 1324, 1328, 1353, 1377, 1388, 1408, 1415, 1421, 1424, 1428, 1452, 1483, 1491, 1494, 1501, 1514, 1520, 1545, 1602, 1661, 1772, 2164, 3005, 3023, 3031, 3035, 3060, 3075, 3078, 3100, 3113, 3117, 3137, 3142, 3149, 3151, 3457, 3583, 3638, 3798
Zero-point energy: 199.4 kcal/mol
Entropy at 298.15 K (vibrations below 60 cm^-1 counted as 60): 645.5 J/(mol K)
Rotational constants (GHz): 0.329, 0.148, 0.115

C#C[C@H]1C[C@H](NC(=O)Nc2nnon2)[C@@H](C(C)(C)Br)[C@@H]1CO, C13H18BrN5O3:

Vibrational wavenumbers, cm⁻¹: 13, 34, 48, 57, 69, 88, 104, 115, 132, 142, 152, 172, 208, 217, 240, 262, 270, 281, 289, 291, 305, 310, 329, 351, 412, 430, 446, 468, 504, 524, 528, 568, 574, 601, 630, 636, 646, 646, 648, 731, 746, 771, 788, 814, 824, 830, 881, 905, 925, 934, 946, 954, 982, 1006, 1016, 1023, 1036, 1058, 1080, 1087, 1112, 1126, 1140, 1145, 1169, 1190, 1218, 1232, 1251, 1263, 1275, 1303, 1321, 1330, 1333, 1338, 1343, 1367, 1377, 1410, 1412, 1420, 1424, 1432, 1450, 1478, 1491, 1493, 1499, 1504, 1510, 1514, 1610, 1656, 1752, 2166, 2995, 3036, 3047, 3069, 3072, 3074, 3082, 3086, 3087, 3113, 3125, 3135, 3141, 3150, 3459, 3589, 3629, 3699
Zero-point energy: 199.7 kcal/mol
Entropy at 298.15 K (vibrations below 60 cm^-1 counted as 60): 639.1 J/(mol K)
Rotational constants (GHz): 0.340, 0.165, 0.140

C=CC/N=C/S, C4H7NS:

Vibrational wavenumbers, cm⁻¹: 57, 133, 162, 282, 316, 368, 417, 561, 614, 782, 894, 941, 946, 975, 1001, 1018, 1053, 1134, 1256, 1322, 1347, 1390, 1449, 1489, 1672, 1696, 2703, 2967, 3039, 3053, 3152, 3164, 3250
Zero-point energy: 63.8 kcal/mol
Entropy at 298.15 K (vibrations below 60 cm^-1 counted as 60): 352.8 J/(mol K)
Rotational constants (GHz): 8.133, 1.256, 1.134